Interaction energies (calculated, isolated molecules, molecules kept rigid in the shapes that they have in contact, zero with the same shapes far apart, ±0.4 kJ/mol)

**CC[C@@H](F)OC and dimethyl ether, COC, C···O**

distance (Å),interaction energy (kJ/mol)
2.76,-6.9
2.96,-15.5
3.16,-17.4
3.36,-16.4
3.56,-14.3
3.86,-11.0
4.16,-8.2
4.66,-5.1
5.16,-3.2
6.16,-1.5
7.16,-0.8
9.16,-0.4

**O=C1C[C@@H]1S and pyrrole, c1cc[nH]c1, C···N**

distance (Å),interaction energy (kJ/mol)
2.77,-10.9
2.97,-24.2
3.17,-27.1
3.37,-25.5
3.57,-22.4
3.87,-17.4
4.17,-13.2
4.67,-8.4
5.17,-5.5
6.17,-2.7
7.17,-1.5
9.17,-0.6

**CC(C)CP and c1cnc[nH]1, P···H**

distance (Å),interaction energy (kJ/mol)
2.22,-12.0
2.42,-19.5
2.62,-21.3
2.82,-20.3
3.02,-18.1
3.32,-14.4
3.62,-11.1
4.12,-7.2
4.62,-4.9
5.62,-2.4
6.62,-1.2
8.62,-0.5

**FCCC1CC1 and acetamide, CC(N)=O, F···H**

distance (Å),interaction energy (kJ/mol)
1.59,-14.1
1.79,-29.2
1.99,-32.4
2.19,-30.7
2.39,-27.2
2.69,-21.6
2.99,-16.7
3.49,-10.8
3.99,-7.1
4.99,-3.3
5.99,-1.8
7.99,-0.7